**Computed tautomers (isolated molecules, 298.15 K, from a machine-learned potential, ±0.04 eV)**

tautomer A: tautomer B, ΔH (A to B) (eV), ΔG (A to B) (eV)
FC(F)(F)c1cccc2c1CCCC2C=Nc1cccnc1: FC(F)(F)c1cccc2c1CCCC2=CNc1cccnc1, -0.059, -0.073